Computed reaction enthalpies from bond strengths (gas phase, 298.15 K, bond dissociation enthalpies in kcal/mol, from a machine-learned potential, ±0.5 kcal/mol):

C=CCC(=O)C=CCS + ammonia, N -> C=CCN + O=CC=CCS; broken C-C in C=CCC(=O)C=CCS 68.3, N-H in ammonia, N 107.2; formed C-N in C=CCN 71.0, C-H in O=CC=CCS 90.5; ΔH 175.5 - 161.5 = 14.0 kcal/mol

CC(CCF)C(C)(C)C + hydrogen, [H][H] -> CCCCF + isobutane, CC(C)C; broken C-C in CC(CCF)C(C)(C)C 82.0, H-H in hydrogen, [H][H] 104.1; formed C-H in CCCCF 98.9, C-H in isobutane, CC(C)C 96.8; ΔH 186.1 - 195.7 = -9.6 kcal/mol